## Reaction energies, calculated (gas phase, 298.15 K, ±0.7 kcal/mol)

| reaction | ΔH (kcal/mol) |
| --- | --- |
| CC(=O)C=C(O)C1CO1 + [H][H] (hydrogen) -> CC(=O)CC(O)C1CO1 | -15.1 |
| CC(=O)C=C(O)C1CO1 + NO (hydroxylamine) -> CC(C=C(O)C1CO1)=NO + O (water) | -7.4 |
| CC(=O)Oc1ncccc1CO + O[N+](=O)[O-] (nitric acid) -> CC(=O)Oc1nccc([N+](=O)[O-])c1CO + O (water) | -23.6 |
| CC(=O)Oc1ncccc1CO + ClCl (chlorine) -> O=C(CCl)Oc1ncccc1CO + Cl (hydrogen chloride) | -22.4 |
| NCC1CCC(C2CC2)CC1C(N)=O + O (water) -> N (ammonia) + NCC1CCC(C2CC2)CC1C(=O)O | 3.3 |
| NCC1CCC(C2CC2)CC1C(N)=O + ClCl (chlorine) -> NCC1CCC(C2CC2Cl)CC1C(N)=O + Cl (hydrogen chloride) | -27.3 |
| O=C(O)Cc1cc(-c2ccc(Cl)cc2)no1 + ClCl (chlorine) -> O=C(O)Cc1cc(-c2ccc(Cl)c(Cl)c2)no1 + Cl (hydrogen chloride) | -26.9 |
| O=C(O)Cc1cc(-c2ccc(Cl)cc2)no1 + CN (methylamine) -> CNC(=O)Cc1cc(-c2ccc(Cl)cc2)no1 + O (water) | -8.3 |
| N#CCCCCN[N+](=O)[O-] + ClCl (chlorine) -> N#CCCCC(Cl)N[N+](=O)[O-] + Cl (hydrogen chloride) | -27.4 |
| N#CCCCCN[N+](=O)[O-] + O (water) -> NC(=O)CCCCN[N+](=O)[O-] | -16.3 |
| CP(C)(=O)C1CC(c2ccccc2)CO1 + O[N+](=O)[O-] (nitric acid) -> CP(C)(=O)C1CC(c2ccccc2[N+](=O)[O-])CO1 + O (water) | -28.1 |
| CP(C)(=O)C1CC(c2ccccc2)CO1 + ClCl (chlorine) -> CP(C)(=O)C1CC(c2ccc(Cl)cc2)CO1 + Cl (hydrogen chloride) | -29.7 |
| c1ncc(C2CO2)s1 + ClCl (chlorine) -> Clc1ncsc1C1CO1 + Cl (hydrogen chloride) | -28.9 |
| c1ncc(C2CO2)s1 + O[N+](=O)[O-] (nitric acid) -> O=[N+]([O-])c1ncsc1C1CO1 + O (water) | -27.2 |
| Nc1ccc(C=CB(O)O)cc1 + Cl (hydrogen chloride) -> Nc1ccc(C(Cl)CB(O)O)cc1 | -11.1 |
| Nc1ccc(C=CB(O)O)cc1 + Br (hydrogen bromide) -> Nc1ccc(CC(Br)B(O)O)cc1 | -12.8 |